Calculated bonds broken and formed (gas phase, 298.15 K, bond dissociation enthalpies in kJ/mol, from a machine-learned potential, ±2 kJ/mol)

CCC(C)OP(=O)(O)O + ClCl (chlorine) → Cl (hydrogen chloride) + CCC(C)(Cl)OP(=O)(O)O; broken H-C in CCC(C)OP(=O)(O)O 411.2, Cl-Cl in ClCl (chlorine) 242.0; formed H-Cl in Cl (hydrogen chloride) 431.1, C-Cl in CCC(C)(Cl)OP(=O)(O)O 349.2; ΔH 653.2 - 780.3 = -127.1 kJ/mol